Vibrations (calculated, isolated molecules, harmonic)

C=CCCO/C=C\P(C)C, C8H15OP

Harmonic vibrations (cm^-1): 25, 26, 49, 79, 112, 128, 182, 201, 207, 223, 262, 270, 306, 383, 464, 493, 620, 675, 687, 716, 728, 744, 828, 845, 882, 903, 923, 929, 938, 969, 1002, 1027, 1047, 1092, 1144, 1171, 1249, 1250, 1292, 1310, 1321, 1326, 1365, 1381, 1419, 1460, 1466, 1470, 1478, 1480, 1483, 1521, 1665, 1695, 3011, 3026, 3030, 3035, 3063, 3090, 3115, 3116, 3126, 3135, 3140, 3141, 3166, 3180, 3234
Zero-point energy: 133.7 kcal/mol
Entropy at 298.15 K (vibrations below 60 cm^-1 counted as 60): 480.5 J/(mol K)
Rotational constants (GHz): 2.037, 0.495, 0.448

CNc1cc(CC(=O)c2cccc(F)c2)c2ncoc2c1, C16H13FN2O2

Harmonic vibrations (cm^-1): 16, 26, 51, 68, 100, 136, 145, 152, 189, 210, 232, 238, 249, 253, 342, 364, 366, 410, 430, 438, 474, 486, 514, 532, 536, 576, 609, 620, 635, 645, 655, 694, 715, 764, 794, 822, 828, 829, 859, 877, 905, 926, 931, 936, 950, 978, 1002, 1018, 1050, 1064, 1082, 1105, 1111, 1150, 1159, 1176, 1184, 1193, 1236, 1239, 1271, 1295, 1303, 1319, 1322, 1346, 1352, 1381, 1448, 1467, 1477, 1493, 1497, 1521, 1525, 1542, 1551, 1566, 1638, 1652, 1656, 1677, 1736, 3000, 3076, 3080, 3134, 3142, 3162, 3195, 3209, 3218, 3220, 3232, 3280, 3628
Zero-point energy: 164.2 kcal/mol
Entropy at 298.15 K (vibrations below 60 cm^-1 counted as 60): 558.2 J/(mol K)
Rotational constants (GHz): 0.446, 0.195, 0.168